## Bond dissociation enthalpy by substituent (computed, isolated molecules, 298.15 K, ±2 kJ/mol)

substituent	molecule	product	bond dissociation enthalpy (kJ/mol)
H	FC(F)(F)c1ccccc1	FC(F)(F)c1[c]cccc1 + [H]	477
methoxycarbonyl	COC(=O)c1cccc(C(F)(F)F)c1	COC(=O)c1cc[c]c(C(F)(F)F)c1 + [H]	478
carboxy	O=C(O)c1cccc(C(F)(F)F)c1	O=C(O)c1cc[c]c(C(F)(F)F)c1 + [H]	478
aminomethyl	NCc1cccc(C(F)(F)F)c1	NCc1cc[c]c(C(F)(F)F)c1 + [H]	478
acetyl	CC(=O)c1cccc(C(F)(F)F)c1	CC(=O)c1cc[c]c(C(F)(F)F)c1 + [H]	479
formyl	O=Cc1cccc(C(F)(F)F)c1	O=Cc1cc[c]c(C(F)(F)F)c1 + [H]	479
ethyl	CCc1cccc(C(F)(F)F)c1	CCc1cc[c]c(C(F)(F)F)c1 + [H]	479
isopropyl	CC(C)c1cccc(C(F)(F)F)c1	CC(C)c1cc[c]c(C(F)(F)F)c1 + [H]	479
methyl	Cc1cccc(C(F)(F)F)c1	Cc1cc[c]c(C(F)(F)F)c1 + [H]	479
benzyl	FC(F)(F)c1cccc(Cc2ccccc2)c1	FC(F)(F)c1[c]ccc(Cc2ccccc2)c1 + [H]	479
carbamoyl	NC(=O)c1cccc(C(F)(F)F)c1	NC(=O)c1cc[c]c(C(F)(F)F)c1 + [H]	479
ethynyl	C#Cc1cccc(C(F)(F)F)c1	C#Cc1cc[c]c(C(F)(F)F)c1 + [H]	479
hydroxymethyl	OCc1cccc(C(F)(F)F)c1	OCc1cc[c]c(C(F)(F)F)c1 + [H]	479
methylsulfonyl	CS(=O)(=O)c1cccc(C(F)(F)F)c1	CS(=O)(=O)c1cc[c]c(C(F)(F)F)c1 + [H]	479
tert-butyl	CC(C)(C)c1cccc(C(F)(F)F)c1	CC(C)(C)c1cc[c]c(C(F)(F)F)c1 + [H]	479
phenyl	FC(F)(F)c1cccc(-c2ccccc2)c1	FC(F)(F)c1[c]ccc(-c2ccccc2)c1 + [H]	479
vinyl	C=Cc1cccc(C(F)(F)F)c1	C=Cc1cc[c]c(C(F)(F)F)c1 + [H]	479
cyclopropyl	FC(F)(F)c1cccc(C2CC2)c1	FC(F)(F)c1[c]ccc(C2CC2)c1 + [H]	479
trifluoromethyl	FC(F)(F)c1cccc(C(F)(F)F)c1	FC(F)(F)c1[c]ccc(C(F)(F)F)c1 + [H]	480
cyano	N#Cc1cccc(C(F)(F)F)c1	N#Cc1cc[c]c(C(F)(F)F)c1 + [H]	480
acetoxy	CC(=O)Oc1cccc(C(F)(F)F)c1	CC(=O)Oc1cc[c]c(C(F)(F)F)c1 + [H]	480
bromo	FC(F)(F)c1cccc(Br)c1	FC(F)(F)c1[c]ccc(Br)c1 + [H]	480
acetamido	CC(=O)Nc1cccc(C(F)(F)F)c1	CC(=O)Nc1cc[c]c(C(F)(F)F)c1 + [H]	481
methylthio	CSc1cccc(C(F)(F)F)c1	CSc1cc[c]c(C(F)(F)F)c1 + [H]	481
nitro	O=[N+]([O-])c1cccc(C(F)(F)F)c1	O=[N+]([O-])c1cc[c]c(C(F)(F)F)c1 + [H]	481
mercapto	FC(F)(F)c1cccc(S)c1	FC(F)(F)c1[c]ccc(S)c1 + [H]	481
chloro	FC(F)(F)c1cccc(Cl)c1	FC(F)(F)c1[c]ccc(Cl)c1 + [H]	481
fluoro	Fc1cccc(C(F)(F)F)c1	Fc1cc[c]c(C(F)(F)F)c1 + [H]	482
amino	Nc1cccc(C(F)(F)F)c1	Nc1cc[c]c(C(F)(F)F)c1 + [H]	482
methoxy	COc1cccc(C(F)(F)F)c1	COc1cc[c]c(C(F)(F)F)c1 + [H]	482
hydroxy	Oc1cccc(C(F)(F)F)c1	Oc1cc[c]c(C(F)(F)F)c1 + [H]	482
dimethylamino	CN(C)c1cccc(C(F)(F)F)c1	CN(C)c1cc[c]c(C(F)(F)F)c1 + [H]	482

substituent	molecule	product	bond dissociation enthalpy (kJ/mol)
vinyl	C=CCCCCCC(C)C	C=C[CH]CCCCC(C)C + [H]	360
phenyl	CC(C)CCCCCc1ccccc1	CC(C)CCCC[CH]c1ccccc1 + [H]	369
ethynyl	C#CCCCCCC(C)C	C#C[CH]CCCCC(C)C + [H]	374
formyl	CC(C)CCCCCC=O	CC(C)CCCC[CH]C=O + [H]	379
acetyl	CC(=O)CCCCCC(C)C	CC(=O)[CH]CCCCC(C)C + [H]	383
dimethylamino	CC(C)CCCCCN(C)C	CC(C)CCCC[CH]N(C)C + [H]	385
amino	CC(C)CCCCCN	CC(C)CCCC[CH]N + [H]	387
methylthio	CSCCCCCC(C)C	CS[CH]CCCCC(C)C + [H]	387
cyano	CC(C)CCCCCC#N	CC(C)CCCC[CH]C#N + [H]	390
acetamido	CC(=O)NCCCCCC(C)C	CC(=O)N[CH]CCCCC(C)C + [H]	391
mercapto	CC(C)CCCCCS	CC(C)CCCC[CH]S + [H]	392
carboxy	CC(C)CCCCCC(=O)O	CC(C)CCCC[CH]C(=O)O + [H]	393
methoxycarbonyl	COC(=O)CCCCCC(C)C	COC(=O)[CH]CCCCC(C)C + [H]	393
carbamoyl	CC(C)CCCCCC(N)=O	CC(C)CCCC[CH]C(N)=O + [H]	394
methoxy	COCCCCCC(C)C	CO[CH]CCCCC(C)C + [H]	397
hydroxy	CC(C)CCCCCO	CC(C)CCCC[CH]O + [H]	398
nitro	CC(C)CCCCC[N+](=O)[O-]	CC(C)CCCC[CH][N+](=O)[O-] + [H]	405
cyclopropyl	CC(C)CCCCCC1CC1	CC(C)CCCC[CH]C1CC1 + [H]	408
chloro	CC(C)CCCCCCl	CC(C)CCCC[CH]Cl + [H]	408
benzyl	CC(C)CCCCCCc1ccccc1	CC(C)CCCC[CH]Cc1ccccc1 + [H]	409
acetoxy	CC(=O)OCCCCCC(C)C	CC(=O)O[CH]CCCCC(C)C + [H]	410
methyl	CCCCCCC(C)C	C[CH]CCCCC(C)C + [H]	411
bromo	CC(C)CCCCCBr	CC(C)CCCC[CH]Br + [H]	413
isopropyl	CC(C)CCCCCC(C)C	CC(C)[CH]CCCCC(C)C + [H]	413
hydroxymethyl	CC(C)CCCCCCO	CC(C)CCCC[CH]CO + [H]	414
ethyl	CCCCCCCC(C)C	CC[CH]CCCCC(C)C + [H]	414
aminomethyl	CC(C)CCCCCCN	CC(C)CCCC[CH]CN + [H]	415
tert-butyl	CC(C)CCCCCC(C)(C)C	CC(C)CCCC[CH]C(C)(C)C + [H]	416
fluoro	CC(C)CCCCCF	CC(C)CCCC[CH]F + [H]	416
methylsulfonyl	CC(C)CCCCCS(C)(=O)=O	CC(C)CCCC[CH]S(C)(=O)=O + [H]	421
H	CCCCCC(C)C	[CH2]CCCCC(C)C + [H]	424
trifluoromethyl	CC(C)CCCCCC(F)(F)F	CC(C)CCCC[CH]C(F)(F)F + [H]	426